Heats of reaction (computed, isolated molecules, 298.15 K, ±0.7 kcal/mol):

| reaction | reaction enthalpy (kcal/mol) | ΔG (kcal/mol) |
| --- | --- | --- |
| CC(=O)C(=O)CC(N)=O + hydrogen, [H][H] → CC(O)C(=O)CC(N)=O | -19.5 | -9.6 |
| CC(=O)CC(=O)Br + hydrogen, [H][H] → CC(O)CC(=O)Br | -17.2 | -7.4 |
| CC(=O)CC(=O)C1CC1 + hydrogen, [H][H] → CC(=O)CC(O)C1CC1 | -14.4 | -5.1 |
| CC(=O)CC(=O)CC(=O)B(O)O + hydroxylamine, NO → CC(CC(=O)CC(=O)B(O)O)=NO + water, O | -11.5 | -9.5 |
| CC(=O)CC(=O)CC(=O)c1ccc(Cl)cc1 + hydroxylamine, NO → CC(=O)CC(=O)CC(=NO)c1ccc(Cl)cc1 + water, O | -11.2 | -9.3 |
| CC(=O)CC(=O)Cl + methylamine, CN → CN=C(C)CC(=O)Cl + water, O | -2.5 | -1.2 |
| CC(=O)CC(=O)N(C)C + hydrogen cyanide, C#N → CN(C)C(=O)CC(C)(O)C#N | -13.7 | -1.7 |
| CC(=O)CC(=O)Oc1ccccc1 + chlorine, ClCl → CC(=O)CC(=O)Oc1ccccc1Cl + hydrogen chloride, Cl | -28.1 | -27.5 |
| CC(=O)CC(=O)[N+](=O)[O-] + hydrogen cyanide, C#N → CC(O)(C#N)CC(=O)[N+](=O)[O-] | -8.9 | 3.1 |
| CC(=O)NC(=O)CC(=O)Cc1ccccc1 + methane, C → ethane, CC + O=CNC(=O)CC(=O)Cc1ccccc1 | 9.3 | 7.9 |
| CC(=O)OC(=O)CC(=O)CC#N + hydrogen cyanide, C#N → CC(=O)OC(=O)CC(O)(C#N)CC#N | -12.0 | 0.2 |
| CC(C)(C)C(=O)CC(=O)CO + hydroxylamine, NO → CC(C)(C)C(CC(=O)CO)=NO + water, O | -11.4 | -9.9 |